Calculated positions (Å), relaxed molecules. Atoms in the order of the SMILES, hydrogens last

C=C(C)COCC(N)=O:

C1: at (-1.912, -1.156, -0.836)
C2: at (-0.811, -0.531, -1.253)
C3: at (0.036, -1.024, -2.386)
C4: at (-0.354, 0.737, -0.590)
O5: at (0.982, 0.638, -0.096)
C6: at (1.080, -0.206, 1.031)
C7: at (0.772, 0.494, 2.349)
N8: at (0.751, 1.846, 2.278)
O9: at (0.585, -0.141, 3.367)
H10: at (-2.491, -0.776, -0.005)
H11: at (-2.267, -2.057, -1.320)
H12: at (0.078, -0.282, -3.185)
H13: at (1.060, -1.190, -2.054)
H14: at (-0.357, -1.953, -2.794)
H15: at (-1.038, 1.015, 0.216)
H16: at (-0.324, 1.551, -1.316)
H17: at (2.109, -0.559, 1.086)
H18: at (0.425, -1.074, 0.954)
H19: at (1.018, 2.299, 1.424)
H20: at (0.659, 2.369, 3.129)

Bonds of each atom but hydrogen, with their lengths:
C1: C2 1.333, H10 1.082, H11 1.083
C2: C1 1.333, C3 1.498, C4 1.502
C3: C2 1.498, H12 1.091, H13 1.089, H14 1.088
C4: C2 1.502, O5 1.428, H15 1.093, H16 1.091
O5: C4 1.428, C6 1.411
C6: O5 1.411, C7 1.524, H17 1.089, H18 1.090
C7: C6 1.524, N8 1.354, O9 1.214
N8: C7 1.354, H19 1.003, H20 1.003
O9: C7 1.214

Double bonds: C1=C2, C7=O9

Cc1ccc(COC(=O)OCC2CC2)cc1:

C1: at (-2.427, -3.044, 2.229)
C2: at (-2.143, -2.200, 1.017)
C3: at (-1.160, -2.562, 0.101)
C4: at (-0.891, -1.771, -1.012)
C5: at (-1.613, -0.606, -1.238)
C6: at (-1.331, 0.263, -2.425)
O7: at (-0.713, 1.507, -2.027)
C8: at (0.584, 1.405, -1.737)
O9: at (1.266, 0.425, -1.903)
O10: at (0.987, 2.579, -1.257)
C11: at (2.342, 2.615, -0.762)
C12: at (2.379, 2.300, 0.698)
C13: at (2.395, 0.865, 1.145)
C14: at (3.636, 1.703, 1.268)
C15: at (-2.602, -0.238, -0.324)
C16: at (-2.860, -1.023, 0.790)
H17: at (-3.493, -3.244, 2.324)
H18: at (-1.905, -3.997, 2.173)
H19: at (-2.106, -2.538, 3.140)
H20: at (-0.593, -3.470, 0.262)
H21: at (-0.108, -2.052, -1.703)
H22: at (-2.249, 0.578, -2.912)
H23: at (-0.688, -0.243, -3.141)
H24: at (2.949, 1.912, -1.331)
H25: at (2.675, 3.630, -0.960)
H26: at (1.846, 2.998, 1.326)
H27: at (1.859, 0.622, 2.048)
H28: at (2.370, 0.111, 0.373)
H29: at (3.943, 2.026, 2.250)
H30: at (4.446, 1.499, 0.583)
H31: at (-3.167, 0.671, -0.487)
H32: at (-3.630, -0.724, 1.489)

Bonds of each atom but hydrogen, with their lengths:
C1: C2 1.504, H17 1.089, H18 1.088, H19 1.090
C2: C1 1.504, C3 1.392, C16 1.397
C3: C2 1.392, C4 1.392, H20 1.083
C4: C3 1.392, C5 1.389, H21 1.081
C5: C4 1.389, C6 1.498, C15 1.396
C6: C5 1.498, O7 1.445, H22 1.086, H23 1.087
O7: C6 1.445, C8 1.333
C8: O7 1.333, O9 1.205, O10 1.331
O9: C8 1.205
O10: C8 1.331, C11 1.443
C11: O10 1.443, C12 1.494, H24 1.089, H25 1.086
C12: C11 1.494, C13 1.503, C14 1.504, H26 1.080
C13: C12 1.503, C14 1.502, H27 1.078, H28 1.079
C14: C12 1.504, C13 1.502, H29 1.078, H30 1.080
C15: C5 1.396, C16 1.387, H31 1.083
C16: C2 1.397, C15 1.387, H32 1.082

Double bond: C8=O9
Aromatic bonds: C2:C3, C2:C16, C3:C4, C4:C5, C5:C15, C15:C16

C[C@H](Cc1cccs1)OC(=O)CCF:

C1: at (-1.204, -2.450, -0.464)
C2: at (-0.298, -1.408, -1.073)
C3: at (1.099, -1.353, -0.454)
C4: at (1.113, -1.074, 1.017)
C5: at (1.021, 0.139, 1.644)
C6: at (1.038, 0.032, 3.063)
C7: at (1.146, -1.260, 3.490)
S8: at (1.228, -2.345, 2.170)
O9: at (-0.969, -0.141, -0.880)
C10: at (-0.593, 0.860, -1.683)
O11: at (0.223, 0.760, -2.565)
C12: at (-1.322, 2.140, -1.354)
C13: at (-0.360, 3.301, -1.323)
F14: at (0.513, 3.134, -0.252)
H15: at (-2.168, -2.455, -0.969)
H16: at (-0.753, -3.437, -0.565)
H17: at (-1.363, -2.249, 0.593)
H18: at (-0.188, -1.563, -2.146)
H19: at (1.672, -0.585, -0.972)
H20: at (1.586, -2.308, -0.663)
H21: at (0.953, 1.075, 1.109)
H22: at (0.980, 0.876, 3.733)
H23: at (1.194, -1.626, 4.502)
H24: at (-2.058, 2.312, -2.142)
H25: at (-1.846, 2.045, -0.407)
H26: at (0.237, 3.337, -2.232)
H27: at (-0.882, 4.244, -1.176)

Bonds of each atom but hydrogen, with their lengths:
C1: C2 1.509, H15 1.088, H16 1.090, H17 1.088
C2: C1 1.509, C3 1.529, O9 1.447, H18 1.090
C3: C2 1.529, C4 1.497, H19 1.089, H20 1.092
C4: C3 1.497, C5 1.369, S8 1.720
C5: C4 1.369, C6 1.423, H21 1.080
C6: C5 1.423, C7 1.365, H22 1.079
C7: C6 1.365, S8 1.711, H23 1.077
S8: C4 1.720, C7 1.711
O9: C2 1.447, C10 1.337
C10: O9 1.337, O11 1.206, C12 1.509
O11: C10 1.206
C12: C10 1.509, C13 1.508, H24 1.092, H25 1.086
C13: C12 1.508, F14 1.392, H26 1.088, H27 1.088
F14: C13 1.392

Double bond: C10=O11
Aromatic bonds: C4:C5, C4:S8, C5:C6, C6:C7, C7:S8